Cube of single atoms of Si, Si19, calculated

Start (Å):
Si 0.06 -0.08 0.01
Si 2.27 -0.04 0.02
Si 4.56 -0.03 -0.02
Si 4.85 2.11 0.02
Si 4.88 4.26 0.01
Si 2.95 4.77 -0.01
Si 0.86 4.93 -0.03
Si -0.00 3.26 0.04
Si -0.01 -0.07 3.67
Si 3.28 -0.10 4.76
Si 4.75 0.88 4.78
Si 4.71 3.04 4.76
Si 4.37 4.83 4.72
Si 2.05 4.76 4.75
Si -0.05 4.60 4.86
Si -0.02 2.21 4.78
Si 4.88 -0.06 2.33
Si 4.64 4.89 2.20
Si 0.03 4.84 2.25

Relaxed: Si19
Energy released: 23.7 eV, ±2%

Relaxed positions (Å):
Si -0.02 0.62 0.80
Si 2.28 0.46 0.60
Si 4.58 0.19 0.53
Si 3.87 2.43 1.15
Si 4.90 4.32 0.09
Si 2.62 4.38 0.07
Si 0.39 4.74 0.34
Si 1.16 2.68 1.31
Si 1.13 0.04 2.82
Si 2.32 -1.47 4.17
Si 2.57 0.96 4.75
Si 3.94 2.49 3.47
Si 5.17 4.43 4.20
Si 2.89 4.54 4.36
Si 0.62 4.86 4.47
Si 1.37 2.73 3.63
Si 3.59 -0.18 2.68
Si 4.00 5.29 2.16
Si 1.67 5.48 2.29


Heart of single atoms of H, H20

Start (Å):
H -0.04 1.17 -0.10
H 0.58 2.27 -0.11
H 1.41 2.87 0.02
H 2.57 2.73 0.06
H 3.51 1.95 0.11
H 3.85 0.91 -0.02
H 3.36 -0.18 -0.01
H 2.67 -1.07 0.08
H 1.81 -1.85 -0.04
H 0.98 -2.55 -0.04
H 0.28 -3.50 -0.07
H -1.00 -2.57 0.06
H -1.81 -1.90 0.03
H -2.64 -1.12 -0.06
H -3.35 -0.15 0.03
H -3.76 0.83 -0.07
H -3.41 1.87 0.14
H -2.64 2.70 0.07
H -1.47 2.75 -0.06
H -0.40 2.22 -0.01

Relaxed: 10 H2
Energy released: 1585 kJ/mol, ±2%


Snake of single atoms of C, C12

Start (Å):
C (-0.04, 0.06, -0.02); C (0.71, 0.89, 0.03); C (1.40, 1.47, 0.02); C (2.34, 0.73, 0.04); C (2.93, -0.08, 0.03); C (3.46, -0.99, -0.02); C (4.49, -1.52, -0.03); C (5.24, -0.61, 0.00); C (5.79, 0.37, 0.04); C (6.51, 1.09, 0.04); C (7.32, 1.34, 0.00); C (8.11, 0.52, 0.12)

Relaxed: C12
Energy released: 1321 kcal/mol, ±2%


Table of single atoms of O, O22

Start (Å):
O -2.66 -1.87 -0.06
O -1.40 -1.75 0.01
O -0.06 -1.78 -0.01
O 1.14 -1.85 0.01
O 2.31 -1.78 0.02
O 2.58 -0.79 0.01
O 2.66 0.54 -0.08
O 2.67 1.82 -0.05
O 1.36 1.77 0.04
O 0.20 1.76 -0.00
O -1.09 1.76 0.04
O -2.38 1.73 0.03
O -2.78 0.73 0.00
O -2.71 -0.53 -0.03
O -2.68 -1.66 -1.18
O -2.58 -1.69 -2.74
O -2.59 1.85 -1.33
O -2.76 1.70 -2.65
O 2.66 -1.70 -1.46
O 2.64 -1.75 -2.71
O 2.62 1.80 -1.34
O 2.68 1.77 -2.63

Relaxed: O3, 9 O2 and O
Energy released: 81.4 eV, ±2%